Computed forces (hartree/bohr, ±0.00018) and positions (bohr), a distorted molecule. Atoms in the order of the SMILES, hydrogens last

**C=CC=[N+]=[N-]**

Energy above the relaxed shape: 0.0028 hartree

atom Fx Fy Fz x y z
C1 0.0001 -0.0197 0.0055 0.784 1.740 -2.512
C2 -0.0072 -0.0182 -0.0086 0.109 -0.223 -1.017
C3 0.0050 -0.0110 -0.0103 -0.358 -0.047 1.689
N4 -0.0040 0.0084 -0.0033 -0.930 -2.086 2.988
N5 0.0046 0.0040 -0.0031 -1.576 -3.827 4.086
H6 -0.0008 0.0075 0.0005 1.193 3.542 -1.684
H7 -0.0014 0.0006 0.0053 1.079 1.486 -4.526
H8 0.0045 0.0249 0.0062 -0.226 -2.166 -1.825
H9 -0.0007 0.0036 0.0078 -0.033 1.654 2.721